Acidities (computed, isolated molecules, 298.15 K, ±2 kJ/mol)

CNC(=O)C(N)c1ccc(Cl)cc1

ion formed: atom; deprotonation enthalpy (kJ/mol)
C[N-]C(=O)C(N)c1ccc(Cl)cc1: N; 1466.2
CNC(=O)[C-](N)c1ccc(Cl)cc1: C; 1491.9
CNC(=O)C([NH-])c1ccc(Cl)cc1: N; 1544.0

CC(=O)CN=CCOC(C)=O

CC(=O)[CH-]N=CCOC(C)=O: C; 1458.3
[CH2-]C(=O)CN=CCOC(C)=O: C; 1512.8
[CH2-]C(=O)OCC=NCC(C)=O: C; 1521.6

Cc1ccc([N+](=O)[O-])c(C(=O)O)c1

Cc1ccc([N+](=O)[O-])c(C(=O)[O-])c1: O; 1390.0

O=S(=O)(NCC1CC1)c1ccccc1

O=S(=O)([N-]CC1CC1)c1ccccc1: N; 1433.7

N#Cc1cc(N)n[nH]1

N#Cc1cc(N)n[n-]1: N; 1405.5
N#Cc1cc([NH-])n[nH]1: N; 1508.5

CC(=O)ON1CC(Cl)CC1=O

[CH2-]C(=O)ON1CC(Cl)CC1=O: C; 1490.6